**Calculated reaction thermochemistry (isolated molecules, 298.15 K, ±2 to 5 kJ/mol)**

reaction	type	reaction enthalpy (kJ/mol)
NCN1C=CCC1 + chlorine (ClCl) ⇌ NC(Cl)N1C=CCC1 + hydrogen chloride (Cl)	chlorination of a saturated carbon	-154.3
CCCc1ccsn1 + nitric acid (O[N+](=O)[O-]) ⇌ CCCc1cc([N+](=O)[O-])sn1 + water (O)	nitration of the aromatic ring with nitric acid	-98.9
C=CC=C(C(=O)Br)c1ccco1 + nitric acid (O[N+](=O)[O-]) ⇌ C=CC=C(C(=O)Br)c1ccc([N+](=O)[O-])o1 + water (O)	nitration of the aromatic ring with nitric acid	-106.9
COC(=O)c1cc(CCCCC2CCCC2C(=O)OC)cs1 + chlorine (ClCl) ⇌ COC(=O)c1scc(CCCCC2CCCC2C(=O)OC)c1Cl + hydrogen chloride (Cl)	chlorination of the aromatic ring	-105.1
Oc1ccc(C2CC2)cn1 + chlorine (ClCl) ⇌ Oc1cc(Cl)c(C2CC2)cn1 + hydrogen chloride (Cl)	chlorination of the aromatic ring	-123.9
FC(F)(F)c1cscc1Br + chlorine (ClCl) ⇌ FC(F)(F)c1c(Br)csc1Cl + hydrogen chloride (Cl)	chlorination of the aromatic ring	-88.8